Conformers, calculated (gas phase, atoms numbered as in the SMILES, hydrogens last, machine-learned potential, ±0.4 kJ/mol)

**CC(C)(C)c1ccc(C2CC2)[nH]1**

conformer	shape	ΔE (kJ/mol)
1	C1-C2-C5-C6 122°; C7-C8-C9-C10 32°	0.0
2	C1-C2-C5-C6 0°; C7-C8-C9-C10 145°	3.7

**O=S(=O)(Nc1ccsn1)[C@@H]1CC[C@@H]2NCC[C@@H]2C1**

conformer	shape	ΔE (kJ/mol)
1	O1-S2-N4-C5 172°; S2-N4-C5-C6 -42°; O1-S2-C10-C11 -65°; S2 on C10 equatorial; N14 on C13 axial; C16 on C17 equatorial	0.0
2	O1-S2-N4-C5 172°; S2-N4-C5-C6 50°; O1-S2-C10-C11 67°	5.2
3	O1-S2-N4-C5 -172°; S2-N4-C5-C6 47°; O1-S2-C10-C11 -53°	5.2
4	O1-S2-N4-C5 165°; S2-N4-C5-C6 -142°; O1-S2-C10-C11 50°; S2 on C10 equatorial; N14 on C13 axial; C16 on C17 equatorial	6.8
5	O1-S2-N4-C5 58°; S2-N4-C5-C6 -44°; O1-S2-C10-C11 -175°	7.8